Vibrations of Clc1cc(-c2ccccc2)on1, C9H6ClNO, calculated (isolated molecules, harmonic)

Frequencies (harmonic, cm-1): 21, 81, 112, 202, 270, 322, 342, 404, 464, 495, 530, 625, 646, 690, 699, 701, 774, 801, 858, 939, 947, 964, 992, 1000, 1010, 1017, 1047, 1066, 1103, 1176, 1178, 1204, 1293, 1326, 1361, 1403, 1475, 1486, 1532, 1616, 1639, 1663, 3185, 3192, 3201, 3210, 3216, 3292
Zero-point energy: 340 kJ/mol
Entropy at 298.15 K (vibrations below 60 cm^-1 counted as 60): 405.0 J/(mol K)
Rotational constants (GHz): 3.098, 0.376, 0.335